## Isomers of C11H15ClO (computed, isolated molecules, 298.15 K, from a machine-learned potential, ±0.6 kcal/mol)

isomer,relative enthalpy (kcal/mol)
CC(C)C[C@H](O)c1ccc(Cl)cc1,0.0
CC[C@H](CO)Cc1ccc(Cl)cc1,2.9
CC[C@H](Cl)CCOc1ccccc1,5.8